Conformers, computed (gas phase, atoms numbered as in the SMILES, hydrogens last, from a machine-learned potential, ±0.4 kJ/mol)

**C#C/C=N/OC(=O)CC(=O)O**

| conformer | shape | relative energy (kJ/mol) |
| --- | --- | --- |
| 1 | C3-N4-O5-C6 176°; N4-O5-C6-O7 179°; O5-C6-C8-C9 -67°; C6-C8-C9-O10 -16°; C8-C9-O11-H16 178° | 0.00 |
| 2 | C3-N4-O5-C6 180°; N4-O5-C6-O7 -179°; O5-C6-C8-C9 -64°; C6-C8-C9-O10 158°; C8-C9-O11-H16 -178° | 1.97 |
| 3 | C3-N4-O5-C6 -180°; N4-O5-C6-O7 -180°; O5-C6-C8-C9 180°; C6-C8-C9-O10 -180°; C8-C9-O11-H16 0°; hydrogen bond O11-H···O7 1.74 Å | 2.98 |
| 4 | C3-N4-O5-C6 -180°; N4-O5-C6-O7 0°; O5-C6-C8-C9 -180°; C6-C8-C9-O10 180°; C8-C9-O11-H16 0°; hydrogen bond O11-H···O7 1.76 Å | 3.37 |

**C#C/C=N\OC(=O)CC(=O)O**

| conformer | shape | relative energy (kJ/mol) |
| --- | --- | --- |
| 1 | C3-N4-O5-C6 177°; N4-O5-C6-O7 179°; O5-C6-C8-C9 -67°; C6-C8-C9-O10 -17°; C8-C9-O11-H16 177° | 0.00 |
| 2 | C3-N4-O5-C6 180°; N4-O5-C6-O7 0°; O5-C6-C8-C9 -179°; C6-C8-C9-O10 179°; C8-C9-O11-H16 0°; hydrogen bond O11-H···O7 1.76 Å | 0.28 |
| 3 | C3-N4-O5-C6 -180°; N4-O5-C6-O7 179°; O5-C6-C8-C9 63°; C6-C8-C9-O10 -155°; C8-C9-O11-H16 178° | 1.07 |
| 4 | C3-N4-O5-C6 -180°; N4-O5-C6-O7 -180°; O5-C6-C8-C9 180°; C6-C8-C9-O10 -180°; C8-C9-O11-H16 0°; hydrogen bond O11-H···O7 1.74 Å | 1.88 |
| 5 | C3-N4-O5-C6 -176°; N4-O5-C6-O7 -1°; O5-C6-C8-C9 -39°; C6-C8-C9-O10 119°; C8-C9-O11-H16 179° | 2.72 |

**O=C(Nc1ccc2ccncc2c1)C1CCCCC1**

| conformer | shape | relative energy (kJ/mol) |
| --- | --- | --- |
| 1 | O1-C2-N3-C4 2°; C2-N3-C4-C5 178°; O1-C2-C14-C15 44°; C2 on C14 equatorial | 0.00 |
| 2 | O1-C2-N3-C4 6°; C2-N3-C4-C5 -18°; O1-C2-C14-C15 34°; C2 on C14 equatorial | 3.03 |
| 3 | O1-C2-N3-C4 -1°; C2-N3-C4-C5 179°; O1-C2-C14-C15 -117°; C2 on C14 equatorial | 4.74 |
| 4 | O1-C2-N3-C4 0°; C2-N3-C4-C5 176°; O1-C2-C14-C15 -5°; C2 on C14 axial | 5.50 |
| 5 | O1-C2-N3-C4 0°; C2-N3-C4-C5 -2°; O1-C2-C14-C15 -116°; C2 on C14 equatorial | 6.97 |

**COC(=O)[C@@H]1CC[C@@H](OC(F)(F)F)CC1**

| conformer | shape | relative energy (kJ/mol) |
| --- | --- | --- |
| 1 | C1-O2-C3-O4 -1°; O2-C3-C5-C6 -76°; C7-C8-O9-C10 -106°; C8-O9-C10-F11 58°; C3 on C5 equatorial; O9 on C8 equatorial | 0.00 |
| 2 | C1-O2-C3-O4 1°; O2-C3-C5-C6 -158°; C7-C8-O9-C10 -108°; C8-O9-C10-F11 -63°; C3 on C5 equatorial; O9 on C8 equatorial | 0.05 |
| 3 | C1-O2-C3-O4 1°; O2-C3-C5-C6 -161°; C7-C8-O9-C10 -172°; C8-O9-C10-F11 42°; C3 on C5 equatorial; O9 on C8 equatorial | 3.36 |
| 4 | C1-O2-C3-O4 -1°; O2-C3-C5-C6 49°; C7-C8-O9-C10 -170°; C8-O9-C10-F11 -79°; C3 on C5 equatorial; O9 on C8 equatorial | 6.62 |

**NC(=O)[C@H]1CN(C(=O)c2nnccc2B(O)O)[C@@H]2C[C@H]12**

| conformer | shape | relative energy (kJ/mol) |
| --- | --- | --- |
| 1 | H21-N1-C2-O3 6°; N1-C2-C4-C5 91°; C5-N6-C7-O8 2°; N6-C7-C9-N10 46°; C13-C14-B15-O16 157°; hydrogen bond O16-H···O8 1.69 Å | 0.00 |
| 2 | H21-N1-C2-O3 175°; N1-C2-C4-C5 -3°; C5-N6-C7-O8 -165°; N6-C7-C9-N10 36°; C13-C14-B15-O16 -114°; hydrogen bond N1-H···N10 2.13 Å | 17.88 |
| 3 | H21-N1-C2-O3 -2°; N1-C2-C4-C5 82°; C5-N6-C7-O8 7°; N6-C7-C9-N10 -51°; C13-C14-B15-O16 -147°; hydrogen bond O16-H···O8 1.75 Å | 20.97 |
| 4 | H21-N1-C2-O3 173°; N1-C2-C4-C5 156°; C5-N6-C7-O8 5°; N6-C7-C9-N10 -50°; C13-C14-B15-O16 -146°; hydrogen bond O16-H···O8 1.74 Å | 23.04 |
| 5 | H21-N1-C2-O3 4°; N1-C2-C4-C5 -10°; C5-N6-C7-O8 -4°; N6-C7-C9-N10 14°; C13-C14-B15-O16 -92°; hydrogen bond N1-H···O8 2.22 Å | 23.38 |

**[SiH3]CO[SiH2]c1ccc(Cl)cc1**

| conformer | shape | relative energy (kJ/mol) |
| --- | --- | --- |
| 1 | Si1-C2-O3-Si4 -168°; C2-O3-Si4-C5 59°; O3-Si4-C5-C6 -124° | 0.00 |
| 2 | Si1-C2-O3-Si4 -109°; C2-O3-Si4-C5 62°; O3-Si4-C5-C6 76° | 1.64 |
| 3 | Si1-C2-O3-Si4 -104°; C2-O3-Si4-C5 -58°; O3-Si4-C5-C6 -51° | 2.75 |
| 4 | Si1-C2-O3-Si4 177°; C2-O3-Si4-C5 -177°; O3-Si4-C5-C6 32° | 2.94 |
| 5 | Si1-C2-O3-Si4 -104°; C2-O3-Si4-C5 -172°; O3-Si4-C5-C6 36° | 5.46 |